Computed torsional profiles (isolated molecules, the rest relaxed at each angle, atoms numbered as in the SMILES, hydrogens last, machine-learned potential, ±0.004 eV)

C[P@@H]c1ccc(Cl)cc1:

C1-P2-C3-C4 angle (degrees): torsional energy (eV)
0: 0.029
60: 0.002
120: 0.021
180: 0.028
240: 0.003
300: 0.023

C[SiH2]c1ccco1:

C1-Si2-C3-C4 angle (degrees): torsional energy (eV)
0: 0.008
60: 0.053
120: 0.000
180: 0.045
240: 0.000
300: 0.053

O=C1[C@@H](Cl)CC[C@@H]1C1CC1:

C6-C7-C8-C9 angle (degrees): torsional energy (eV)
0: 0.058
60: 0.067
120: 0.049
180: 0.041
240: 0.132
300: 0.112